Tautomeric equilibria (computed, isolated molecules, 298.15 K, ±0.4 kcal/mol)

tautomer A	tautomer B	ΔH (A to B) (kcal/mol)	ΔG (A to B) (kcal/mol)
CC1CC(C#N)OC1=O	CC1=C(O)OC(C#N)C1	23.1	22.2
CC1CC(C=O)OC1=O	CC1=C(O)OC(=CO)C1	28.9	28.1
CC1CC(C=O)OC1=O	CC1=C(O)OC(C=O)C1	22.8	22.2
CC1CC(C=O)OC1=O	CC1CC(=CO)OC1=O	5.2	5.5
CC1CC(CN)C(=O)O1	CC1CC(CN)=C(O)O1	22.5	22.4
CC1CC(Cl)OC1=O	CC1=C(O)OC(Cl)C1	23.0	22.3